Vibrations (calculated, gas phase, harmonic)

FC[C@@H]1O[C@@H]1[C@@H]1CO1, C5H7FO2:

Harmonic vibrations (cm^-1): 73, 82, 155, 213, 255, 349, 448, 561, 657, 748, 839, 870, 927, 953, 984, 1054, 1064, 1103, 1112, 1140, 1172, 1178, 1184, 1276, 1280, 1301, 1365, 1420, 1449, 1508, 1517, 1528, 3066, 3114, 3124, 3136, 3139, 3172, 3227
Zero-point energy: 309 kJ/mol
Entropy at 298.15 K (vibrations below 60 cm^-1 counted as 60): 364.7 J/(mol K)
Rotational constants (GHz): 4.186, 1.348, 1.172

FC[C@@H]1O[C@H]1[C@@H]1CO1, C5H7FO2:

Harmonic vibrations (cm^-1): 62, 100, 141, 174, 297, 358, 407, 462, 573, 804, 856, 880, 934, 956, 1017, 1046, 1093, 1112, 1123, 1160, 1169, 1175, 1205, 1266, 1278, 1282, 1322, 1388, 1455, 1500, 1523, 1553, 3060, 3117, 3119, 3129, 3145, 3148, 3215
Zero-point energy: 309 kJ/mol
Entropy at 298.15 K (vibrations below 60 cm^-1 counted as 60): 368.0 J/(mol K)
Rotational constants (GHz): 7.096, 0.914, 0.861